Molecules relaxed and distorted: computed positions (Å); atoms in the order of the SMILES, hydrogens last

Cc1ccc([C@@H]2[C@H]3C=CC=C[C@H]32)cc1:

2.507 eV higher:
atom x y z
C1 -3.350 -2.664 -2.163
C2 -2.363 -1.775 -1.461
C3 -2.781 -0.817 -0.541
C4 -1.865 -0.015 0.128
C5 -0.494 -0.144 -0.100
C6 0.453 0.728 0.629
C7 1.702 1.224 -0.060
C8 2.214 2.563 0.247
C9 2.579 2.915 1.495
C10 2.661 1.931 2.560
C11 2.375 0.634 2.336
C12 1.735 0.488 1.157
C13 -0.073 -1.101 -1.024
C14 -0.993 -1.901 -1.691
H15 -4.308 -2.163 -2.292
H16 -3.529 -3.576 -1.593
H17 -2.983 -2.957 -3.146
H18 -3.839 -0.692 -0.347
H19 -2.217 0.724 0.837
H20 0.001 1.433 1.315
H21 1.826 0.872 -1.075
H22 2.309 3.268 -0.569
H23 2.922 3.920 1.691
H24 3.062 2.236 3.516
H25 2.593 -0.110 3.090
H26 1.969 -0.849 0.788
H27 0.981 -1.230 -1.234
H28 -0.639 -2.632 -2.407

Relaxed:
atom x y z
C1 -3.350 -2.664 -2.163
C2 -2.363 -1.775 -1.461
C3 -2.781 -0.817 -0.541
C4 -1.865 -0.015 0.128
C5 -0.494 -0.144 -0.100
C6 0.453 0.728 0.629
C7 1.702 1.224 -0.060
C8 2.214 2.563 0.247
C9 2.579 2.915 1.495
C10 2.661 1.931 2.560
C11 2.375 0.634 2.336
C12 1.788 0.179 1.072
C13 -0.073 -1.101 -1.024
C14 -0.993 -1.901 -1.691
H15 -4.308 -2.163 -2.292
H16 -3.529 -3.576 -1.593
H17 -2.983 -2.957 -3.146
H18 -3.839 -0.692 -0.347
H19 -2.217 0.724 0.837
H20 0.001 1.433 1.315
H21 1.826 0.872 -1.075
H22 2.309 3.268 -0.569
H23 2.922 3.920 1.691
H24 3.062 2.236 3.516
H25 2.593 -0.110 3.090
H26 1.969 -0.849 0.788
H27 0.981 -1.230 -1.234
H28 -0.639 -2.632 -2.407

C=C(C)[C@@H]1CC[C@H]([SiH3])CC1:

Relaxed:
atom x y z
C1 -3.217 -1.027 -0.452
C2 -2.057 -0.868 0.191
C3 -1.861 -1.399 1.583
C4 -0.906 -0.146 -0.462
C5 0.321 -1.044 -0.647
C6 1.432 -0.306 -1.389
C7 1.836 0.994 -0.678
Si8 2.850 0.706 0.880
C9 0.599 1.874 -0.444
C10 -0.508 1.126 0.293
H11 -3.357 -0.644 -1.454
H12 -4.050 -1.543 0.005
H13 -2.763 -1.895 1.936
H14 -1.618 -0.598 2.281
H15 -1.040 -2.116 1.621
H16 -1.242 0.159 -1.460
H17 0.683 -1.371 0.331
H18 0.036 -1.944 -1.198
H19 1.072 -0.060 -2.393
H20 2.297 -0.960 -1.517
H21 2.522 1.541 -1.334
H22 2.118 -0.029 1.934
H23 3.265 2.010 1.439
H24 4.059 -0.074 0.538
H25 0.211 2.200 -1.414
H26 0.871 2.780 0.103
H27 -0.169 0.862 1.299
H28 -1.381 1.771 0.409

0.379 eV higher:
atom x y z
C1 -3.217 -1.027 -0.452
C2 -2.057 -0.868 0.191
C3 -1.861 -1.399 1.583
C4 -0.906 -0.146 -0.462
C5 0.321 -1.044 -0.647
C6 1.432 -0.306 -1.389
C7 1.836 0.994 -0.678
Si8 2.850 0.706 0.880
C9 0.599 1.874 -0.444
C10 -0.508 1.126 0.293
H11 -3.341 -0.690 -1.334
H12 -4.050 -1.543 0.005
H13 -2.763 -1.895 1.936
H14 -1.618 -0.598 2.281
H15 -1.040 -2.116 1.621
H16 -1.242 0.159 -1.460
H17 0.683 -1.371 0.331
H18 0.036 -1.944 -1.198
H19 1.072 -0.060 -2.393
H20 2.297 -0.960 -1.517
H21 2.522 1.541 -1.334
H22 2.118 -0.029 1.934
H23 3.265 2.010 1.439
H24 4.059 -0.074 0.538
H25 0.211 2.200 -1.414
H26 0.871 2.780 0.103
H27 -0.169 0.862 1.299
H28 -1.381 1.771 0.409

N#CNC(=S)NC=O:

4.282 eV higher:
atom x y z
N1 2.876 0.408 1.941
C2 2.152 0.194 1.272
N3 0.790 -0.141 0.586
C4 0.216 0.715 -0.330
S5 0.804 2.226 -0.595
N6 -1.023 0.377 -0.749
C7 -1.528 -1.023 -0.505
O8 -0.995 -1.741 0.151
H9 0.570 -0.975 0.829
H10 -1.547 0.813 -1.434
H11 -2.407 -0.989 -1.251

Relaxed:
atom x y z
N1 2.966 0.406 1.885
C2 1.992 0.202 1.293
N3 0.859 -0.104 0.640
C4 0.260 0.783 -0.211
S5 0.804 2.279 -0.562
N6 -0.909 0.285 -0.785
C7 -1.508 -0.932 -0.589
O8 -1.096 -1.809 0.141
H9 0.410 -1.009 0.778
H10 -1.352 0.934 -1.414
H11 -2.427 -1.037 -1.176

C#CC/C=C/OP(=O)(O)O:

Relaxed:
atom x y z
C1 3.016 1.464 -0.761
C2 1.887 1.806 -1.003
C3 0.510 2.205 -1.285
C4 -0.530 1.330 -0.644
C5 -0.244 0.286 0.119
O6 -1.273 -0.439 0.704
P7 -1.017 -1.943 1.113
O8 0.258 -2.228 1.753
O9 -1.290 -2.709 -0.237
O10 -2.307 -2.261 1.956
H11 4.013 1.168 -0.548
H12 0.357 2.210 -2.366
H13 0.367 3.237 -0.955
H14 -1.566 1.584 -0.822
H15 0.756 -0.045 0.364
H16 -0.781 -3.523 -0.285
H17 -2.152 -2.140 2.896

5.276 eV higher:
atom x y z
C1 3.139 1.517 -0.763
C2 1.869 1.759 -1.063
C3 0.440 2.226 -1.251
C4 -0.576 1.410 -0.740
C5 -0.236 0.383 0.164
O6 -1.257 -0.417 0.606
P7 -0.975 -1.945 1.009
O8 0.211 -2.299 1.817
O9 -1.180 -2.789 -0.166
O10 -2.373 -2.373 2.037
H11 4.054 1.179 -0.551
H12 0.359 2.243 -2.465
H13 0.450 3.234 -1.040
H14 -1.548 1.501 -0.798
H15 0.810 -0.085 0.326
H16 -0.918 -3.461 -0.324
H17 -2.209 -2.180 2.933